Computed reaction enthalpies from bond strengths (isolated molecules, 298.15 K, bond dissociation enthalpies in kJ/mol, machine-learned potential, ±2 kJ/mol)

C=Cc1cnnc(C(=O)O)n1 + chlorine (ClCl) → O=C(O)c1nncc(Cl)n1 + vinyl chloride (C=CCl)
Broken: C-C in C=Cc1cnnc(C(=O)O)n1 475, Cl-Cl in chlorine (ClCl) 242
Formed: C-Cl in O=C(O)c1nncc(Cl)n1 379, C-Cl in vinyl chloride (C=CCl) 396
ΔH = 717 - 775 = -58 kJ/mol

COc1cnc(F)nc1 + hydrogen chloride (Cl) → COc1cnc(Cl)nc1 + hydrogen fluoride (F)
Broken: C-F in COc1cnc(F)nc1 541, Cl-H in hydrogen chloride (Cl) 431
Formed: C-Cl in COc1cnc(Cl)nc1 393, F-H in hydrogen fluoride (F) 570
ΔH = 972 - 963 = 9 kJ/mol